Calculated conformers (gas phase, atoms numbered as in the SMILES, hydrogens last, ±0.4 kJ/mol)

CSCN(C)C(=O)CC=O:

conformer,shape,energy above the lowest (kJ/mol)
1,C1-S2-C3-N4 -64°; S2-C3-N4-C5 -64°; C3-N4-C6-O7 5°; N4-C6-C8-C9 77°; C6-C8-C9-O10 -8°,0.00
2,C1-S2-C3-N4 66°; S2-C3-N4-C5 66°; C3-N4-C6-O7 -7°; N4-C6-C8-C9 81°; C6-C8-C9-O10 -119°,1.04
3,C1-S2-C3-N4 -68°; S2-C3-N4-C5 -70°; C3-N4-C6-O7 177°; N4-C6-C8-C9 82°; C6-C8-C9-O10 -117°,4.83
4,C1-S2-C3-N4 -65°; S2-C3-N4-C5 -68°; C3-N4-C6-O7 -179°; N4-C6-C8-C9 -175°; C6-C8-C9-O10 130°,7.11
5,C1-S2-C3-N4 -65°; S2-C3-N4-C5 -71°; C3-N4-C6-O7 173°; N4-C6-C8-C9 80°; C6-C8-C9-O10 -19°,8.16

CSCN(C)C(=O)CCc1ccccc1:

conformer,shape,energy above the lowest (kJ/mol)
1,C1-S2-C3-N4 61°; S2-C3-N4-C5 63°; C3-N4-C6-O7 -10°; N4-C6-C8-C9 -152°; C6-C8-C9-C10 66°,0.00
2,C1-S2-C3-N4 66°; S2-C3-N4-C5 73°; C3-N4-C6-O7 4°; N4-C6-C8-C9 161°; C6-C8-C9-C10 -74°,5.15
3,C1-S2-C3-N4 68°; S2-C3-N4-C5 74°; C3-N4-C6-O7 2°; N4-C6-C8-C9 177°; C6-C8-C9-C10 -179°,6.38
4,C1-S2-C3-N4 -67°; S2-C3-N4-C5 -66°; C3-N4-C6-O7 5°; N4-C6-C8-C9 178°; C6-C8-C9-C10 180°,6.54

CSCN(C)C(=O)CP(C)C:

conformer,shape,energy above the lowest (kJ/mol)
1,C1-S2-C3-N4 -67°; S2-C3-N4-C5 -74°; C3-N4-C6-O7 -1°; N4-C6-C8-P9 -76°; C6-C8-P9-C10 -167°,0.00
2,C1-S2-C3-N4 -76°; S2-C3-N4-C5 -76°; C3-N4-C6-O7 -3°; N4-C6-C8-P9 97°; C6-C8-P9-C10 -48°,0.12
3,C1-S2-C3-N4 65°; S2-C3-N4-C5 65°; C3-N4-C6-O7 -6°; N4-C6-C8-P9 98°; C6-C8-P9-C10 61°,1.18
4,C1-S2-C3-N4 -64°; S2-C3-N4-C5 -71°; C3-N4-C6-O7 178°; N4-C6-C8-P9 80°; C6-C8-P9-C10 166°,2.47
5,C1-S2-C3-N4 65°; S2-C3-N4-C5 67°; C3-N4-C6-O7 172°; N4-C6-C8-P9 -94°; C6-C8-P9-C10 46°,4.42

CSCN(C)C(=O)Cc1ccccc1:

conformer,shape,energy above the lowest (kJ/mol)
1,C1-S2-C3-N4 -63°; S2-C3-N4-C5 -71°; C3-N4-C6-O7 -2°; N4-C6-C8-C9 84°; C6-C8-C9-C10 51°,0.00
2,C1-S2-C3-N4 59°; S2-C3-N4-C5 54°; C3-N4-C6-O7 170°; N4-C6-C8-C9 85°; C6-C8-C9-C10 51°,1.84
3,C1-S2-C3-N4 67°; S2-C3-N4-C5 76°; C3-N4-C6-O7 4°; N4-C6-C8-C9 71°; C6-C8-C9-C10 -133°,2.73
4,C1-S2-C3-N4 66°; S2-C3-N4-C5 65°; C3-N4-C6-O7 -5°; N4-C6-C8-C9 78°; C6-C8-C9-C10 -136°,2.95
5,C1-S2-C3-N4 65°; S2-C3-N4-C5 70°; C3-N4-C6-O7 -176°; N4-C6-C8-C9 -76°; C6-C8-C9-C10 -41°,5.92

Cc1ccc(CC(=O)N(C)CCC#N)cc1:

conformer,shape,energy above the lowest (kJ/mol)
1,C4-C5-C6-C7 46°; C5-C6-C7-O8 -107°; C6-C7-N9-C10 -3°; C7-N9-C11-C12 72°; N9-C11-C12-C13 61°,0.00
2,C4-C5-C6-C7 44°; C5-C6-C7-O8 -105°; C6-C7-N9-C10 -1°; C7-N9-C11-C12 74°; N9-C11-C12-C13 60°,0.24
3,C4-C5-C6-C7 136°; C5-C6-C7-O8 101°; C6-C7-N9-C10 -7°; C7-N9-C11-C12 75°; N9-C11-C12-C13 59°,0.53
4,C4-C5-C6-C7 -51°; C5-C6-C7-O8 105°; C6-C7-N9-C10 177°; C7-N9-C11-C12 96°; N9-C11-C12-C13 -178°,0.84
5,C4-C5-C6-C7 49°; C5-C6-C7-O8 -101°; C6-C7-N9-C10 -10°; C7-N9-C11-C12 76°; N9-C11-C12-C13 175°,4.89

Cc1ccc(CC(=O)N(C)CCl)cc1:

conformer,shape,energy above the lowest (kJ/mol)
1,C4-C5-C6-C7 -141°; C5-C6-C7-O8 -107°; C6-C7-N9-C10 173°; C7-N9-C11-Cl12 84°,0.00
2,C4-C5-C6-C7 139°; C5-C6-C7-O8 106°; C6-C7-N9-C10 -172°; C7-N9-C11-Cl12 -83°,0.04
3,C4-C5-C6-C7 41°; C5-C6-C7-O8 -105°; C6-C7-N9-C10 -12°; C7-N9-C11-Cl12 90°,2.73
4,C4-C5-C6-C7 48°; C5-C6-C7-O8 -103°; C6-C7-N9-C10 -176°; C7-N9-C11-Cl12 -93°,4.04
5,C4-C5-C6-C7 134°; C5-C6-C7-O8 102°; C6-C7-N9-C10 -11°; C7-N9-C11-Cl12 93°,4.18